## Reaction thermochemistry, calculated (isolated molecules, 298.15 K, ±2 kJ/mol)

reaction                                                      heat of reaction (kJ/mol)
C=CC(Br)CC#N + methane (C) = C=CC(C)Br + acetonitrile (CC#N)  -2
C=CC(C)Br + hydrogen bromide (Br) = CC(Br)CCBr                -76
C=CCC(Br)C=C + hydrogen bromide (Br) = C=CC(Br)CC(C)Br        -85